Enthalpies of isomers (computed, gas phase, 298.15 K):

C6H3ClN8OS (±1.1 kJ/mol):

isomer: relative enthalpy (kJ/mol)
O/N=C/c1ncnc(/N=C(/Cl)c2nnsn2)n1: 4
O/N=C\c1ncnc(/N=C(/Cl)c2nnsn2)n1: 3
O/N=C/c1ncnc(/N=C(\Cl)c2nnsn2)n1: 0
O/N=C\c1ncnc(/N=C(\Cl)c2nnsn2)n1: 0

C7H14N2S (±0.8 kJ/mol):

C1C[C@H]2CSCN[C@H]2CN1: 43
C1C[C@H]2CSCN[C@@H]2CN1: 0

C10H18O (±0.9 kJ/mol):

C[C@H]1OC[C@@H]2CCCCC[C@H]21: 12
C[C@H]1OC[C@H]2CCCCC[C@H]21: 11
C[C@H]1OC[C@H]2CCCCC[C@@H]21: 4
C[C@H]1OC[C@@H]2CCCCC[C@@H]21: 0

C8H7F2NO (±2 kJ/mol):

O/N=C(\CF)c1ccc(F)cc1: 239
C=C/C=C(\CC#N)C(=O)C(F)F: 210
C=C/C=C(/C(=O)CC#N)C(F)F: 203
O=C(CF)Nc1cccc(F)c1: 42
O=C(NCF)c1cccc(F)c1: 34
O=C(NC(F)F)c1ccccc1: 0

C11H13NO3 (±3 kJ/mol):

C#C[C@H]1C[C@]2(OC)N(C#C)COC[C@]12O: 628
COCOCOCc1ccc(C#N)cc1: 261
CC(=O)NCO/C=C\Oc1ccccc1: 208
CC(=O)OCC(=O)NCc1ccccc1: 51
CC(=O)C[C@H](C(=O)O)c1ccc(N)cc1: 34
NC(=O)CC(=O)OCCc1ccccc1: 21
CCCOC(=O)c1cccc(C(N)=O)c1: 16
CCCNC(=O)c1cccc(C(=O)O)c1: 0

C6H12O2S2 (±0.8 kJ/mol):

CSC/C=C\CS(C)(=O)=O: 9
CSC/C=C/CS(C)(=O)=O: 0